# Isomers, computed (gas phase, 298.15 K)

## C11H18N4O (±1.1 kJ/mol)

isomer: relative enthalpy (kJ/mol)
N[C@@H]1NCCCC[C@@H]1[C@H](O)c1cnccn1: 4
N[C@@H]1NCCCC[C@H]1[C@H](O)c1cnccn1: 0
N[C@@H]1NCCCC[C@H]1[C@@H](O)c1cnccn1: 0
N[C@@H]1NCCCC[C@@H]1[C@@H](O)c1cnccn1: 0

## C17H19ClO3S (±1.3 kJ/mol)

O=S(=O)(CC#Cc1ccccc1Cl)CO[C@@]12CCC[C@H]1CC2: 85
O=S(=O)(CC#Cc1ccccc1Cl)CO[C@@]12CCC[C@@H]1CC2: 0

## C8H13FO (±1.9 kJ/mol)

COC/C(=C/CF)C1CC1: 219
OCC/C(=C\CF)C1CC1: 169
C=CO[C@@H](/C=C/CF)CC: 161
O[C@@H](/C=C/C1CCC1)CF: 158
C=C[C@@H](F)OC/C=C/CC: 145
FC[C@@H]1CC[C@H]([C@H]2CO2)C1: 126
O=C[C@@H](CCF)C1CCC1: 113
COC[C@@H]1CCC=C[C@H]1F: 89
CC(C)(C)/C=C/[C@@H](F)C=O: 84
C=C(C)C[C@@H](F)CC(C)=O: 42
CC(C)[C@@H]1CC[C@@H](F)C1=O: 9
CC[C@@H]1CC[C@@H](CF)C1=O: 0

## C16H23F (±3 kJ/mol)

CC(C)(C)[C@H]1CC[C@H](c2ccc(F)cc2)CC1: 8
CC(C)(C)[C@@H]1C[C@H](c2ccccc2)CC[C@@H]1F: 0